# Computed geometry (isolated molecules, Å, at the energy minimum)

## CO[C@@H]1CCC[C@@H]1/C=N\O, C7H13NO2

Rotational constants (GHz): 2.112, 0.905, 0.711

23
C7H13NO2
C -1.9866 0.1981 -0.3359
H -2.5914 -0.6989 -0.4482
H -0.5195 -2.0578 2.4583
H 2.1748 -0.6496 -0.8581
H -1.4666 1.2742 1.4933
C -0.8100 0.1944 -1.3332
H 0.7376 -3.0865 1.7491
H -0.9694 0.8443 -2.1904
C 0.1364 0.0021 0.8538
C 0.4001 0.6517 -0.5006
H -1.7938 -0.4254 1.7758
C -1.3513 0.2754 1.0707
H 1.1905 -1.6063 2.6224
N 2.3833 1.0027 -1.9345
O 1.7155 2.2081 -2.2313
C 0.4508 -2.0594 1.9554
H -2.6417 1.0505 -0.5059
H 0.3482 1.7338 -0.3717
H 0.7647 0.4164 1.6502
C 1.7162 0.2986 -1.1047
H 2.3317 2.6320 -2.8316
O 0.4073 -1.3846 0.7194
H -0.6271 -0.8137 -1.7023

## CO[C@@H]1CCC[C@@H]1CC[C@H]1CO[C@H]2CCCC[C@H]12, C16H28O2

Rotational constants (GHz): 1.041, 0.150, 0.141

46
C16H28O2
C 1.9279 2.7645 -1.2109
H 1.0923 3.2641 -0.7173
H 4.3670 2.8306 -2.6478
H 2.2423 1.3418 -4.2755
H 1.4675 3.6454 -3.1148
H -1.8894 0.4459 2.1689
H 3.9344 0.8795 -4.0893
H 1.9684 0.3995 0.2558
H -4.9863 -0.5810 1.6281
C -0.1604 0.3842 0.0288
C -2.0644 -1.5412 2.8589
H -3.9991 -2.2155 3.6422
C -3.5669 -1.3922 3.0762
C 3.0979 1.3758 -3.5967
O -1.7281 -2.8380 2.3888
H -4.5041 -2.2336 1.3048
H -2.6958 -3.9332 3.8724
H 0.3502 -0.5856 1.8743
H 3.6078 0.7169 -1.6362
H -3.2180 0.1160 0.2093
H -3.7443 -0.4782 3.6457
H 2.0276 -1.7450 -0.7248
C -4.1427 -1.2684 1.6534
C 3.4535 2.8267 -3.2496
H 2.6672 4.5435 -2.2042
H -1.4140 -4.7467 2.9583
C 1.5128 -1.0001 -1.3333
H 3.6771 3.3841 -4.1596
H -1.4771 -1.3203 3.7584
H -0.3167 1.3784 0.4598
O 2.3237 -0.6669 -2.4708
C -1.7912 -0.5534 1.7292
C -0.4156 -0.6731 1.0968
H -0.8871 0.2752 -0.7822
C -2.9696 -0.7841 0.7691
H -0.3123 -1.6721 0.6686
H 0.7420 1.3824 -2.3357
H 0.5829 -1.4383 -1.7028
H -0.9942 -3.5381 4.1921
C 1.5689 1.3483 -1.6142
C 2.7354 0.6805 -2.3098
C 2.3431 3.5359 -2.4684
C 1.2388 0.3046 -0.5562
H -2.6964 -1.5537 0.0462
H 2.7577 2.7405 -0.4972
C -1.7131 -3.8056 3.4112